Reaction thermochemistry (calculated, gas phase, 298.15 K, ±0.6 kcal/mol)

| reaction | heat of reaction (kcal/mol) | ΔG (kcal/mol) |
| --- | --- | --- |
| OBCO + Cl -> OBCCl + O | -7.7 | -8.1 |
| OBC(Cl)Cl + Cl -> OBCCl + ClCl | 24.5 | 24.2 |
| CC#N + CC(=O)C[N+](=O)[O-] -> N#CCC(=O)C[N+](=O)[O-] + C | 4.1 | 5.7 |
| N#CCC(C[N+](=O)[O-])=NO + O -> N#CCC(=O)C[N+](=O)[O-] + NO | 14.9 | 13.1 |
| NC(=O)CC(=O)C[N+](=O)[O-] -> N#CCC(=O)C[N+](=O)[O-] + O | 21.3 | 9.9 |
| N#CC(Cl)C(=O)C[N+](=O)[O-] + Cl -> N#CCC(=O)C[N+](=O)[O-] + ClCl | 19.1 | 18.7 |
| N#CCC(O)C[N+](=O)[O-] -> N#CCC(=O)C[N+](=O)[O-] + [H][H] | 22.9 | 13.7 |
| N#CCC(O)(C#N)C[N+](=O)[O-] -> N#CCC(=O)C[N+](=O)[O-] + C#N | 12.8 | 1.0 |
| CCC#N + O=CC[N+](=O)[O-] -> N#CCC(=O)C[N+](=O)[O-] + C | -5.0 | -2.3 |
| N#CCC(=O)CN + 2 O -> N#CCC(=O)C[N+](=O)[O-] + 3 [H][H] | 109.9 | 107.1 |